**Geometry (calculated, isolated molecules, Å, at the energy minimum)**

CC(C)(C)[C@H]1C[C@@H](O)NC[C@H]1C(=O)Cc1ccccc1, C17H25NO2:

45
CC(C)(C)[C@H]1C[C@@H](O)NC[C@H]1C(=O)Cc1ccccc1
C -4.109 0.372 0.869
H 1.018 2.020 2.201
C -2.862 0.289 2.924
H 0.481 0.375 1.890
C -3.299 -0.629 0.341
H 2.808 -0.618 0.006
H 1.637 3.073 -1.276
C -3.889 0.836 2.160
H 1.492 3.617 0.397
H 0.377 -1.099 -3.078
C 0.873 1.569 0.103
C 2.594 -0.076 -0.914
C -0.582 2.029 -0.009
C 1.155 1.156 1.547
H 3.299 0.750 -1.001
C 1.763 2.770 -0.234
C 0.515 -1.659 -2.150
H -0.739 2.912 0.612
H 2.817 2.559 -0.065
H -4.516 1.614 2.572
C -1.342 -2.219 0.517
H -0.156 -2.518 -2.187
H -1.285 1.267 0.326
H 2.177 0.799 1.671
C -2.056 -0.711 2.395
H -4.908 0.788 0.271
H -1.763 -2.599 -0.415
C 2.815 -1.016 -2.082
O 0.998 -1.981 0.895
N 1.886 -2.134 -2.106
H -2.690 0.642 3.931
H 2.659 -0.466 -3.021
H -1.207 -3.049 1.208
C 0.039 -1.635 0.236
H -3.473 -0.988 -0.665
H 4.212 -2.181 -2.686
H 1.011 0.932 -1.905
O 4.129 -1.507 -2.005
C 0.141 -0.723 -0.966
H -1.255 -1.134 2.989
H 2.033 -2.666 -1.253
C 1.152 0.444 -0.928
H -0.856 -0.326 -1.170
H -0.829 2.297 -1.039
C -2.263 -1.176 1.095

Rotational constants (GHz): 0.600, 0.237, 0.202

CC(=O)N[C@H]1S[C@H]([Si](C)(C)C)[C@H](NO)C[C@H]1C(N)=O, C11H23N3O3SSi:

42
CC(=O)N[C@H]1S[C@H]([Si](C)(C)C)[C@H](NO)C[C@H]1C(N)=O
C -1.186 0.744 1.173
C -0.009 0.840 3.479
H 0.284 0.379 -3.931
H -0.853 -3.593 -3.218
H 2.473 -2.691 -1.940
H -1.361 -0.150 -3.573
H -0.419 -3.815 -1.528
H 2.261 -0.927 -0.143
O 2.126 -2.775 1.420
N -0.881 2.099 0.753
H 1.578 1.018 1.126
H -2.183 4.607 -0.399
S -1.434 -0.356 -0.252
H 2.707 -1.195 -2.841
C -0.350 -0.497 -3.787
H 0.841 -2.899 -0.023
C 1.253 -0.935 0.289
N 0.943 -2.280 0.773
O -2.598 3.058 1.867
H 1.828 -2.945 2.316
H 0.616 0.460 -1.174
H -0.901 2.079 4.778
H -1.804 -2.817 -1.951
Si 0.293 -1.577 -2.410
H -0.477 -0.861 2.350
C 2.064 -2.071 -2.738
C -0.792 -3.089 -2.251
C -1.392 4.434 0.329
H -2.163 0.782 1.653
H -0.203 2.224 0.022
H 1.944 -0.295 2.220
H -0.434 4.419 -0.186
C -0.139 0.153 2.118
O 0.946 0.592 4.196
C 1.235 0.036 1.465
H -0.375 -1.047 -4.729
C -1.688 3.148 1.052
H -1.410 5.250 1.045
C 0.278 -0.524 -0.821
H 2.129 -2.640 -3.667
H -1.727 2.015 3.261
N -1.023 1.641 3.882

Rotational constants (GHz): 0.440, 0.222, 0.168

CC(=O)N[C@H]1S[C@H]([Si](C)(C)C)[C@H](NO)C[C@@H]1C(N)=O, C11H23N3O3SSi:

42
CC(=O)N[C@H]1S[C@H]([Si](C)(C)C)[C@H](NO)C[C@@H]1C(N)=O
H 2.601 0.622 1.402
C -3.252 -0.902 0.547
H 1.752 -1.694 1.578
H 0.996 0.417 -5.675
O -0.248 1.264 -3.465
O 3.829 1.461 -0.787
N 1.946 2.251 -1.756
Si -1.840 -0.206 1.549
H 2.590 -0.739 -0.635
C 1.643 0.354 0.952
C 1.898 0.101 -0.538
C 0.615 -0.249 -1.280
H -2.333 -1.432 3.662
C 0.503 -0.340 -5.070
H -3.124 -0.713 -0.518
H -0.095 0.576 -1.252
H -3.341 -1.981 0.682
O 0.710 -1.654 3.852
H -1.550 0.133 3.991
N 0.848 -0.548 -2.675
H -0.110 -1.458 4.313
C 1.063 -0.847 1.685
H 1.289 -1.423 -2.899
C -2.276 -0.383 3.362
C 0.322 0.201 -3.678
H 2.480 3.026 -2.109
C -0.307 -1.277 1.160
H -0.543 -2.239 1.630
S -0.172 -1.740 -0.592
H -0.481 -0.520 -5.496
H -4.192 -0.447 0.865
H -1.353 1.803 0.130
H -3.256 0.059 3.553
H 1.856 -0.155 3.405
C 2.652 1.319 -1.069
C -1.646 1.613 1.163
H -0.921 2.091 1.822
H 1.081 -1.261 -5.098
N 0.940 -0.460 3.089
H 1.054 2.059 -2.189
H -2.609 2.104 1.321
H 0.978 1.212 1.066

Rotational constants (GHz): 0.448, 0.226, 0.187